Calculated positions (Å) and forces (eV/Å, ±0.009), distorted molecules. Atoms in the order of the SMILES, hydrogens last

# O=CC[C@H](O)c1ccc(Cl)cc1

Energy above the relaxed shape: 0.455 eV

21
positions, forces
O -2.726 1.467 2.456 0.131 -0.510 -0.072
C -1.981 2.099 1.745 -0.010 1.045 0.018
C -0.908 1.554 0.830 -1.260 -0.610 0.403
C -0.964 0.026 0.780 0.272 0.109 0.092
O -0.729 -0.511 2.106 -0.264 0.369 -1.079
C 0.057 -0.475 -0.221 2.407 -0.851 3.836
C -0.139 -0.470 -1.551 -0.883 0.104 -0.686
C 0.833 -0.905 -2.427 -1.482 0.276 -1.686
C 1.992 -1.376 -1.957 2.904 -0.689 0.696
Cl 3.242 -1.904 -3.073 -0.321 0.045 0.095
C 2.329 -1.394 -0.598 -3.626 1.461 0.965
C 1.336 -0.933 0.332 -0.520 -0.089 -3.402
H -2.089 3.206 1.755 0.168 -0.203 -0.132
H 0.044 1.873 1.201 0.659 0.294 0.148
H -1.082 2.001 -0.149 0.148 0.004 -0.106
H -1.947 -0.263 0.417 -0.279 -0.136 0.128
H -1.484 -0.196 2.629 0.232 -0.125 -0.179
H -1.103 -0.176 -1.923 -0.231 0.195 -0.278
H 0.626 -0.905 -3.496 0.163 -0.015 0.283
H 3.243 -1.689 -0.222 1.772 -0.726 0.331
H 1.515 -0.951 1.378 0.017 0.051 0.623

# N#Cc1ccc(COC(=O)/C=C/F)cc1

Energy above the relaxed shape: 8.542 eV

23
positions, forces
N -2.975 1.951 -4.255 7.390 -2.914 7.102
C -2.080 1.558 -3.358 -10.849 4.109 -9.504
C -1.349 0.910 -2.406 -6.068 -6.267 -4.371
C -1.496 -0.569 -2.423 4.861 3.093 5.533
C -0.609 -1.205 -1.492 -1.548 10.875 -3.555
C 0.527 -0.557 -1.035 -0.701 2.634 2.334
C 1.456 -1.283 0.063 -8.877 4.197 2.246
O 0.864 -1.375 1.472 0.752 -5.462 -7.399
C 1.009 -0.342 2.086 -3.428 2.338 7.120
O 1.617 0.625 1.874 2.241 3.236 -1.345
C 0.144 -0.530 3.388 -1.383 -8.783 -6.828
C 0.373 0.179 4.324 1.008 6.879 8.155
F -0.104 0.125 5.603 0.364 -0.399 -1.220
C 0.634 0.829 -1.320 -0.934 0.430 1.318
C -0.389 1.612 -2.047 8.952 -3.312 6.034
H -2.177 -1.093 -2.924 -2.829 -1.488 -1.982
H -0.531 -2.092 -1.510 0.022 -12.077 0.328
H 2.158 -0.700 -0.102 7.603 4.555 0.348
H 1.485 -2.116 -0.328 1.018 -8.707 -2.589
H -0.295 -1.530 3.673 0.036 1.007 -1.214
H 0.903 1.040 4.093 1.177 1.881 0.626
H 1.248 1.457 -0.693 0.958 -0.248 -0.257
H -0.109 2.545 -2.180 0.235 4.422 -0.882

# C#CC/C=C/C=C\C=C/CC=C

Energy above the relaxed shape: 7.091 eV

26
positions, forces
C -2.399 -4.228 0.213 -3.942 4.128 -1.316
C -3.190 -3.365 -0.094 1.814 -1.397 0.048
C -3.960 -2.229 -0.423 -7.247 -7.741 -2.324
C -3.466 -1.059 -0.506 8.781 14.110 1.390
C -1.958 -0.648 -0.131 -10.163 -7.334 -1.896
C -1.728 0.611 -0.180 5.862 4.721 0.449
C -0.413 1.006 0.034 1.647 4.806 -0.655
C 0.649 0.195 0.315 5.077 -4.979 1.469
C 2.028 0.381 0.717 -3.924 3.667 -1.732
C 2.570 1.853 0.676 3.638 -3.864 4.535
C 3.699 2.011 -0.214 -8.717 -1.795 -6.480
C 4.913 2.263 -0.132 4.517 2.491 1.945
H -1.746 -4.908 0.406 3.497 -3.856 1.169
H -4.808 -2.221 0.281 -0.393 -0.155 -0.350
H -4.493 -2.249 -1.569 0.722 -1.155 2.541
H -4.124 -0.069 -0.653 1.234 -2.611 0.141
H -1.512 -1.580 0.078 1.644 -0.068 0.449
H -2.275 1.419 -0.487 -2.386 1.138 -0.660
H 0.065 2.136 -0.120 -2.276 -2.508 0.432
H 0.543 -0.946 0.222 -0.554 1.646 0.275
H 2.656 -0.451 0.886 0.544 -0.579 0.064
H 3.023 2.157 1.662 -0.380 -0.788 0.066
H 1.835 2.523 0.669 -3.072 2.607 -1.225
H 3.114 1.870 -1.339 2.312 0.244 2.325
H 5.412 2.515 -1.057 0.793 -0.220 0.523
H 5.157 2.600 0.913 0.974 -0.508 -1.182

# COC/C=C\N=[N+]=[N-]

Energy above the relaxed shape: 2.808 eV

15
positions, forces
C -1.094 0.515 -1.816 0.016 0.024 -0.023
O -1.754 0.961 -0.650 0.052 -0.013 0.080
C -1.263 0.321 0.515 -0.091 0.019 -0.075
C 0.106 0.802 0.882 -0.116 -0.087 -0.044
C 1.192 0.033 0.973 -0.068 0.386 0.069
N 1.129 -1.360 0.728 1.578 -0.693 0.183
N 2.203 -1.962 0.841 7.065 -5.514 0.498
N 3.393 -2.824 0.935 -8.430 6.031 -0.680
H -0.025 0.740 -1.786 -0.017 -0.004 -0.012
H -1.547 1.035 -2.655 0.011 -0.009 0.012
H -1.221 -0.563 -1.947 0.000 -0.016 -0.003
H -1.261 -0.764 0.381 -0.002 -0.014 0.009
H -1.969 0.572 1.305 0.013 -0.001 0.021
H 0.225 1.860 1.072 0.007 0.018 -0.006
H 2.160 0.438 1.243 -0.018 -0.127 -0.027

# COC(=S)CC(C)(C)C

Energy above the relaxed shape: 0.553 eV

23
positions, forces
C -1.551 1.018 2.841 2.315 -2.046 3.978
O -1.219 0.141 1.832 0.101 -0.275 -1.538
C -1.332 0.644 0.614 0.565 -1.231 -2.006
S -1.784 2.148 0.205 -0.178 0.365 0.237
C -0.940 -0.411 -0.457 -0.469 0.620 0.367
C 0.579 -0.398 -0.853 -1.265 -0.153 -0.530
C 0.784 -1.647 -1.750 0.654 1.473 0.337
C 1.406 -0.477 0.377 2.307 -2.454 0.841
C 0.906 0.884 -1.629 0.887 -0.885 0.157
H -2.538 1.305 2.820 -2.220 0.703 -0.192
H -0.892 1.862 2.905 0.246 0.477 -0.241
H -1.344 0.347 3.770 -0.608 1.465 -1.234
H -1.206 -1.387 -0.020 0.193 0.181 -0.264
H -1.564 -0.226 -1.362 0.458 -0.148 0.680
H 1.834 -1.654 -2.090 -0.447 -0.147 -0.017
H 0.582 -2.535 -1.181 -0.151 -0.504 0.088
H 0.114 -1.541 -2.594 -0.016 -0.338 -0.273
H 1.340 0.374 1.021 -0.116 0.593 0.307
H 2.511 -0.620 0.097 -1.405 0.389 0.323
H 1.178 -1.408 1.008 0.060 1.259 -0.834
H 0.760 1.741 -1.002 -0.118 0.516 0.219
H 0.272 0.958 -2.493 -0.220 0.168 -0.476
H 1.970 0.869 -1.943 -0.572 -0.024 0.074

# CN(CC#N)C(=O)C[C@H]1CO1

Energy above the relaxed shape: 2.011 eV

21
positions, forces
C 0.749 0.322 1.714 0.858 -9.391 -1.220
N -0.416 0.541 1.024 -1.341 3.103 -0.056
C -0.591 1.972 1.149 -1.217 0.808 -0.577
C 0.358 2.717 0.304 -0.027 0.028 -0.031
N 1.126 3.279 -0.353 -0.018 -0.011 0.012
C -1.092 -0.055 -0.006 0.166 -0.521 -0.315
O -1.864 0.581 -0.706 0.151 0.000 0.257
C -0.883 -1.533 -0.249 0.036 0.006 0.039
C 0.236 -1.800 -1.226 0.007 -0.006 0.015
C 0.639 -0.837 -2.247 -0.014 0.014 0.000
O 1.428 -1.032 -1.062 0.002 0.020 0.021
H 0.808 -1.074 1.560 0.221 3.369 0.610
H 1.672 0.423 1.249 1.531 1.331 -0.850
H 0.718 0.236 2.742 -0.282 0.991 2.154
H -0.434 2.262 2.187 -0.048 -0.013 -0.049
H -1.601 2.231 0.847 -0.065 0.215 -0.010
H -1.814 -1.900 -0.679 -0.017 0.018 -0.003
H -0.702 -2.080 0.675 0.045 0.027 0.023
H 0.416 -2.850 -1.427 -0.001 0.014 0.010
H 1.098 -1.197 -3.157 0.004 0.002 -0.014
H 0.133 0.119 -2.303 0.005 -0.004 -0.018

# FC(F)(F)OC1=CCC[C@H]1S

Energy above the relaxed shape: 5.054 eV

18
positions, forces
F 0.398 2.911 -0.274 -0.126 2.725 0.080
C 1.541 2.251 -0.082 -4.450 -3.034 -0.537
F 1.671 2.109 1.195 1.586 1.073 2.136
F 2.528 2.741 -0.697 1.708 1.427 -0.420
O 1.239 1.057 -0.605 0.385 -2.638 -0.477
C 0.266 0.194 0.051 19.854 -3.230 -21.682
C -0.419 0.354 0.886 -17.652 6.589 22.499
C -1.319 -0.805 1.211 -2.425 1.964 -5.376
C -0.642 -1.810 0.240 -2.328 -3.245 3.232
C 0.341 -1.141 -0.650 -6.410 2.939 0.003
S -0.622 -1.007 -2.254 -2.661 -3.330 2.799
H -0.581 1.331 1.473 0.382 -1.649 -1.141
H -2.354 -0.584 0.682 1.659 0.123 1.130
H -1.614 -1.004 2.189 0.482 -0.790 1.692
H -0.220 -2.376 1.055 1.434 -1.003 -0.435
H -1.417 -2.515 -0.146 0.831 0.671 -0.388
H 1.126 -1.708 -0.794 4.492 -1.900 -0.585
H 0.094 -0.259 -2.861 3.242 3.308 -2.530

# Nc1ccc(CC(=S)OCCCl)cc1

Energy above the relaxed shape: 4.136 eV

26
positions, forces
N -1.038 2.564 3.210 -0.344 7.622 3.605
C -0.453 1.767 2.467 -9.199 -12.925 -1.379
C 0.516 1.357 1.790 6.442 2.772 -1.960
C 0.862 0.215 1.084 -0.895 -2.266 -0.608
C -0.003 -0.876 1.016 1.935 0.880 -0.552
C 0.352 -2.102 0.208 0.036 0.001 0.004
C 0.109 -1.825 -1.251 0.001 0.013 0.015
S -1.294 -2.143 -2.024 -0.014 0.001 -0.007
O 1.186 -1.241 -1.781 0.004 -0.014 -0.005
C 1.121 -0.754 -3.124 -0.014 -0.025 0.017
C 0.498 0.617 -3.174 0.000 -0.004 -0.021
Cl 1.528 1.827 -2.364 0.003 0.013 0.014
C -1.231 -0.787 1.666 -1.371 1.572 1.362
C -1.584 0.351 2.377 2.333 1.008 -0.676
H -2.026 2.712 3.326 0.091 -0.709 -0.437
H -0.575 3.408 2.918 -0.416 1.816 1.226
H 1.203 2.193 1.837 1.594 -0.001 -0.791
H 1.813 0.178 0.570 -0.055 0.093 0.066
H -0.267 -2.943 0.510 0.005 -0.005 0.004
H 1.404 -2.356 0.343 -0.011 -0.005 -0.009
H 2.153 -0.726 -3.461 -0.001 0.003 -0.006
H 0.536 -1.445 -3.731 0.005 0.014 0.003
H -0.468 0.625 -2.679 -0.003 -0.001 0.007
H 0.382 0.932 -4.207 -0.003 0.002 0.002
H -1.923 -1.616 1.612 -0.085 -0.059 0.010
H -2.539 0.397 2.886 -0.040 0.205 0.117